Reaction enthalpies from bond strengths, computed (gas phase, 298.15 K, bond dissociation enthalpies in kJ/mol, ±1.8 kJ/mol):

CBC(C)=O + BrBr (bromine) -> CC(=O)Br + CBBr; broken C-B in CBC(C)=O 371, Br-Br in BrBr (bromine) 192; formed C-Br in CC(=O)Br 290, B-Br in CBBr 449; ΔH 563 - 739 = -176 kJ/mol